## Bond dissociation enthalpy by substituent (computed, isolated molecules, 298.15 K, from a machine-learned potential, ±0.5 kcal/mol)

substituent: molecule, product, bond dissociation enthalpy (kcal/mol)
- isopropyl: CC(C)CNC(=O)OCC1CC1, CC(C)CNC([O])=O + [CH2]C1CC1, 86.8
- cyclopropyl: O=C(NCC1CC1)OCC1CC1, [O]C(=O)NCC1CC1 + [CH2]C1CC1, 86.8
- tert-butyl: CC(C)(C)CNC(=O)OCC1CC1, CC(C)(C)CNC([O])=O + [CH2]C1CC1, 86.8
- vinyl: C=CCNC(=O)OCC1CC1, C=CCNC([O])=O + [CH2]C1CC1, 86.9
- H: CNC(=O)OCC1CC1, CNC([O])=O + [CH2]C1CC1, 87.0
- methoxy: COCNC(=O)OCC1CC1, COCNC([O])=O + [CH2]C1CC1, 87.1
- carboxy: O=C(O)CNC(=O)OCC1CC1, [O]C(=O)NCC(=O)O + [CH2]C1CC1, 87.5
- methoxycarbonyl: COC(=O)CNC(=O)OCC1CC1, COC(=O)CNC([O])=O + [CH2]C1CC1, 87.6
- benzyl: O=C(NCCc1ccccc1)OCC1CC1, [O]C(=O)NCCc1ccccc1 + [CH2]C1CC1, 87.7
- formyl: O=CCNC(=O)OCC1CC1, [O]C(=O)NCC=O + [CH2]C1CC1, 87.8
- ethynyl: C#CCNC(=O)OCC1CC1, C#CCNC([O])=O + [CH2]C1CC1, 87.9
- acetamido: CC(=O)NCNC(=O)OCC1CC1, CC(=O)NCNC([O])=O + [CH2]C1CC1, 88.0
- acetoxy: CC(=O)OCNC(=O)OCC1CC1, CC(=O)OCNC([O])=O + [CH2]C1CC1, 88.1
- fluoro: O=C(NCF)OCC1CC1, [O]C(=O)NCF + [CH2]C1CC1, 88.3
- hydroxy: O=C(NCO)OCC1CC1, [O]C(=O)NCO + [CH2]C1CC1, 88.5
- mercapto: O=C(NCS)OCC1CC1, [O]C(=O)NCS + [CH2]C1CC1, 88.6
- trifluoromethyl: O=C(NCC(F)(F)F)OCC1CC1, [O]C(=O)NCC(F)(F)F + [CH2]C1CC1, 88.9
- chloro: O=C(NCCl)OCC1CC1, [O]C(=O)NCCl + [CH2]C1CC1, 89.0
- methylsulfonyl: CS(=O)(=O)CNC(=O)OCC1CC1, CS(=O)(=O)CNC([O])=O + [CH2]C1CC1, 89.5
- cyano: N#CCNC(=O)OCC1CC1, N#CCNC([O])=O + [CH2]C1CC1, 89.6

- acetoxy: CC(=O)OCC(O)(O)N(C)C, CC(=O)OC[C](O)N(C)C + [OH], 96.6
- chloro: CN(C)C(O)(O)CCl, CN(C)[C](O)CCl + [OH], 99.0
- dihydroxyboryl: CN(C)C(O)(O)CB(O)O, CN(C)[C](O)CB(O)O + [OH], 99.2
- 2-oxopropyl: CC(=O)CCC(O)(O)N(C)C, CC(=O)CC[C](O)N(C)C + [OH], 99.4
- methoxycarbonyl: COC(=O)CC(O)(O)N(C)C, COC(=O)C[C](O)N(C)C + [OH], 99.6
- oxiranyl: CN(C)C(O)(O)CC1CO1, CN(C)[C](O)CC1CO1 + [OH], 99.7
- H: CN(C)C(C)(O)O, C[C](O)N(C)C + [OH], 100.0
- dimethylphosphino: CN(C)C(O)(O)CP(C)C, CN(C)[C](O)CP(C)C + [OH], 100.2
- hydroxy: CN(C)C(O)(O)CO, CN(C)[C](O)CO + [OH], 101.0

- vinyl: C=CC1CCN(Cl)C1, C=C[C]1CCN(Cl)C1 + [H], 82.5
- ethynyl: C#CC1CCN(Cl)C1, C#C[C]1CCN(Cl)C1 + [H], 86.0
- formyl: O=CC1CCN(Cl)C1, O=C[C]1CCN(Cl)C1 + [H], 87.3
- acetyl: CC(=O)C1CCN(Cl)C1, CC(=O)[C]1CCN(Cl)C1 + [H], 88.4
- cyano: N#CC1CCN(Cl)C1, N#C[C]1CCN(Cl)C1 + [H], 90.1
- methoxycarbonyl: COC(=O)C1CCN(Cl)C1, COC(=O)[C]1CCN(Cl)C1 + [H], 90.6
- carboxy: O=C(O)C1CCN(Cl)C1, O=C(O)[C]1CCN(Cl)C1 + [H], 90.6
- methylthio: CSC1CCN(Cl)C1, CS[C]1CCN(Cl)C1 + [H], 91.3
- mercapto: SC1CCN(Cl)C1, S[C]1CCN(Cl)C1 + [H], 92.0
- amino: NC1CCN(Cl)C1, N[C]1CCN(Cl)C1 + [H], 92.1
- carbamoyl: NC(=O)C1CCN(Cl)C1, NC(=O)[C]1CCN(Cl)C1 + [H], 93.0
- nitro: O=[N+]([O-])C1CCN(Cl)C1, O=[N+]([O-])[C]1CCN(Cl)C1 + [H], 94.6
- tert-butyl: CC(C)(C)C1CCN(Cl)C1, CC(C)(C)[C]1CCN(Cl)C1 + [H], 95.5
- methyl: CC1CCN(Cl)C1, C[C]1CCN(Cl)C1 + [H], 95.9
- isopropyl: CC(C)C1CCN(Cl)C1, CC(C)[C]1CCN(Cl)C1 + [H], 96.7
- aminomethyl: NCC1CCN(Cl)C1, NC[C]1CCN(Cl)C1 + [H], 96.7
- bromo: ClN1CCC(Br)C1, ClN1CC[C](Br)C1 + [H], 96.9
- H: ClN1CCCC1, ClN1C[CH]CC1 + [H], 97.9
- methylsulfonyl: CS(=O)(=O)C1CCN(Cl)C1, CS(=O)(=O)[C]1CCN(Cl)C1 + [H], 98.0
- hydroxymethyl: OCC1CCN(Cl)C1, OC[C]1CCN(Cl)C1 + [H], 98.5